Computed conformers of C[S@](=O)Cc1ccc(Cl)cc1 (gas phase, atoms numbered as in the SMILES, hydrogens last, machine-learned potential, ±0.4 kJ/mol)

| conformer | shape | relative energy (kJ/mol) |
| --- | --- | --- |
| 1 | C1-S2-C4-C5 53°; S2-C4-C5-C6 -109° | 0.00 |
| 2 | C1-S2-C4-C5 -68°; S2-C4-C5-C6 -70° | 2.21 |
| 3 | C1-S2-C4-C5 179°; S2-C4-C5-C6 105° | 3.40 |